Calculated forces (±0.9 kJ/mol/Å), one bond to hydrogen stretched or pressed. Atoms in the order of the SMILES, hydrogens last

molecule                     bond     relaxed length (Å)  length (Å)  force on H, away from its neighbour (kJ/mol/Å)  energy above the relaxed shape (kJ/mol)
COc1ccc(/C=C/N(C)CC(F)F)cc1  C11–H28  1.091               1.309       -376.9                                          50.5